Computed conformers of C=C(C)CC(=N)OCOC(C)=O (gas phase, atoms numbered as in the SMILES, hydrogens last, machine-learned potential, ±0.4 kJ/mol):

conformer	shape	ΔE (kJ/mol)
1	C1-C2-C4-C5 -104°; C2-C4-C5-N6 23°; C4-C5-O7-C8 -174°; C5-O7-C8-O9 179°; O7-C8-O9-C10 -81°	0.0
2	C1-C2-C4-C5 128°; C2-C4-C5-N6 125°; C4-C5-O7-C8 173°; C5-O7-C8-O9 -167°; O7-C8-O9-C10 78°	1.5
3	C1-C2-C4-C5 103°; C2-C4-C5-N6 -21°; C4-C5-O7-C8 175°; C5-O7-C8-O9 -79°; O7-C8-O9-C10 173°	2.4
4	C1-C2-C4-C5 11°; C2-C4-C5-N6 -96°; C4-C5-O7-C8 -170°; C5-O7-C8-O9 80°; O7-C8-O9-C10 80°	3.8
5	C1-C2-C4-C5 5°; C2-C4-C5-N6 -99°; C4-C5-O7-C8 179°; C5-O7-C8-O9 179°; O7-C8-O9-C10 82°	6.9